Bonds broken and formed (calculated, gas phase, 298.15 K, bond dissociation enthalpies in kJ/mol, ±2 kJ/mol)

O=Cc1ccc(F)cc1 + chlorine (ClCl) -> hydrogen chloride (Cl) + O=C(Cl)c1ccc(F)cc1; broken H-C in O=Cc1ccc(F)cc1 380.7, Cl-Cl in chlorine (ClCl) 242.0; formed H-Cl in hydrogen chloride (Cl) 431.1, C-Cl in O=C(Cl)c1ccc(F)cc1 351.3; ΔH 622.7 - 782.4 = -159.7 kJ/mol